**Reaction thermochemistry, computed (gas phase, 298.15 K, ±0.7 kcal/mol)**

reaction: ΔH (kcal/mol); ΔG (kcal/mol)
- C=C (ethylene) + C=CC(C=O)CC(C)C#N → C=CC(C#N)CC(C=C)C=O + C (methane): -3.4; -2.7
- C=CC(C=O)CC(C#N)CCO → C=CC(C#N)CC(C=C)C=O + O (water): 8.8; -2.1
- C#CC(O)n1nnc(C(=O)O)n1 + N (ammonia) → C#CC(O)n1nnc(C(N)=O)n1 + O (water): -5.8; -6.0
- C#CC(=O)n1nnc(C(N)=O)n1 + [H][H] (hydrogen) → C#CC(O)n1nnc(C(N)=O)n1: -18.2; -9.5
- CC(=O)C(Cl)CN(C)CS(C)=O → CC(=O)C=CN(C)CS(C)=O + Cl (hydrogen chloride): 2.3; -9.2
- CC(O)C=CN(C)CS(C)=O → CC(=O)C=CN(C)CS(C)=O + [H][H] (hydrogen): 7.5; -1.4
- CS(=O)(=O)CSSC(Cl)B(O)O + Cl (hydrogen chloride) → CS(=O)(=O)CSSCB(O)O + ClCl (chlorine): 25.2; 24.5
- O=S(=O)(CCl)CSSCB(O)O + Cl (hydrogen chloride) → CS(=O)(=O)CSSCB(O)O + ClCl (chlorine): 21.0; 20.3
- CC (ethane) + CCC(NO)C1CCC(OC(F)(F)F)(S(N)(=O)=O)S1 → CC(C)C(NO)C1CCC(OC(F)(F)F)(S(N)(=O)=O)S1 + C (methane): -5.3; -3.1
- CC(CCl)C(NO)C1CCC(OC(F)(F)F)(S(N)(=O)=O)S1 + Cl (hydrogen chloride) → CC(C)C(NO)C1CCC(OC(F)(F)F)(S(N)(=O)=O)S1 + ClCl (chlorine): 24.5; 23.8
- CC(C)(CCl)c1ccnc(F)c1 + Cl (hydrogen chloride) → CC(C)(C)c1ccnc(F)c1 + ClCl (chlorine): 27.7; 27.0
- CC(C)(C)c1cc(F)ncc1[N+](=O)[O-] + O (water) → CC(C)(C)c1ccnc(F)c1 + O[N+](=O)[O-] (nitric acid): 21.4; 19.9
- COC(O)c1coc([N+](=O)[O-])n1 → O=Cc1coc([N+](=O)[O-])n1 + CO (methanol): 11.0; -1.7
- O=[N+]([O-])c1nc(CO)co1 → O=Cc1coc([N+](=O)[O-])n1 + [H][H] (hydrogen): 18.2; 9.8
- CC(C)C (isobutane) + Cc1ccc(C#N)c(-c2ccccc2)c1 → CC(C)(C)c1ccc(C#N)c(-c2ccccc2)c1 + C (methane): -3.2; -0.1
- CC(C)(C)c1ccc(C#N)c(-c2ccccc2)c1Cl + Cl (hydrogen chloride) → CC(C)(C)c1ccc(C#N)c(-c2ccccc2)c1 + ClCl (chlorine): 22.3; 21.7